# Isomers (computed, isolated molecules, 298.15 K)

## C7H8FNO2 (±0.9 kJ/mol)

isomer: relative enthalpy (kJ/mol)
- C=C/C=C(\NC(C)=O)C(=O)F: 0
- C=C/C=C(/NC(C)=O)C(=O)F: 3

## C8H16N2 (±0.8 kJ/mol)

- N[C@H]1CCC[C@@H](C2CC2)N1: 0
- N[C@H]1CCC[C@H](C2CC2)N1: 16

## C12H23ClFNO3Si (±1.2 kJ/mol)

- CCOC[Si@](C)(CF)[C@H]1NC[C@@H](Cl)C[C@@H]1C(=O)OC: 0
- CCOC[Si@](C)(CF)[C@H]1NC[C@H](Cl)C[C@@H]1C(=O)OC: 11
- CCOC[Si@](C)(CF)[C@@H]1NC[C@H](Cl)C[C@H]1C(=O)OC: 16
- CCOC[Si@](C)(CF)[C@H]1NC[C@@H](Cl)C[C@H]1C(=O)OC: 23

## C6H8FNO2 (±1.9 kJ/mol)

- CC(=O)OC[C@H](C#N)CF: 0
- NC(=O)C/C=C\C(=O)CF: 9
- C=CO[C@H](/C=C/F)C(N)=O: 102
- C=C(C)/C=N/OC(=O)CF: 192
- O/N=C/[C@H]1CO[C@H]2[C@@H](F)[C@H]21: 310